## Heats of reaction (calculated, gas phase, 298.15 K, ±3 kJ/mol)

reaction                                                                                                 type                                             reaction enthalpy (kJ/mol)  Gibbs energy of reaction (kJ/mol)  log10 K
CS(=O)(=O)CCCC=[N+]=[N-] + methane (C) → diazomethane (C=[N+]=[N-]) + CCCCS(C)(=O)=O                     exchange of groups with methane                  13                          4                                  -0.7
CS(=O)(=O)CCCC=[N+]=[N-] + water (O) → CS(=O)(=O)CCCCO + nitrogen (N#N)                                  exchange of diazo nitrogen for water             -248                        -241                               42.1
CS(=O)(=O)CCCC=[N+]=[N-] + chlorine (ClCl) → CS(=O)(=O)CC(Cl)CC=[N+]=[N-] + hydrogen chloride (Cl)       chlorination of a saturated carbon               -124                        -121                               21.3
CS(=O)(=O)CCCC=[N+]=[N-] + methane (C) → CCC=[N+]=[N-] + CCS(C)(=O)=O                                    exchange of groups with methane                  14                          1                                  -0.2
CS(=O)(=O)CCCC=[N+]=[N-] + chlorine (ClCl) → CS(=O)(=O)CCC(Cl)C=[N+]=[N-] + hydrogen chloride (Cl)       chlorination of a saturated carbon               -129                        -126                               22.1
CS(=O)(=O)CCCCC#N + methane (C) → acetonitrile (CC#N) + CCCCS(C)(=O)=O                                   exchange of groups with methane                  13                          3                                  -0.5
CS(=O)(=O)CCCCC#N + chlorine (ClCl) → CS(=O)(=O)CCCC(Cl)C#N + hydrogen chloride (Cl)                     chlorination of a saturated carbon               -94                         -93                                16.3
CS(=O)(=O)CCCCC#N + water (O) → CS(=O)(=O)CCCCC(N)=O                                                     addition of water to the C≡N bond                -72                         -22                                3.8
CS(=O)(=O)CCCCC#N + methane (C) → CCCCC#N + dimethyl sulfone (CS(C)(=O)=O)                               exchange of groups with methane                  17                          6                                  -1.0
CS(=O)(=O)CCCCC#N + chlorine (ClCl) → CS(=O)(=O)C(Cl)CCCC#N + hydrogen chloride (Cl)                     chlorination of a saturated carbon               -105                        -103                               18.0
CS(=O)(=O)CCCCCl + chlorine (ClCl) → CS(=O)(=O)CC(Cl)CCCl + hydrogen chloride (Cl)                       chlorination of a saturated carbon               -119                        -117                               20.5
CS(=O)(=O)CCCCCl + water (O) → CS(=O)(=O)CCCCO + hydrogen chloride (Cl)                                  exchange of chlorine for hydroxyl                21                          26                                 -4.5
CS(=O)(=O)CCCCCl + chlorine (ClCl) → CS(=O)(=O)CCC(Cl)CCl + hydrogen chloride (Cl)                       chlorination of a saturated carbon               -122                        -119                               20.9
CS(=O)(=O)CCCCCl + methane (C) → CCCCl + CCS(C)(=O)=O                                                    exchange of groups with methane                  14                          1                                  -0.2
CS(=O)(=O)CCCCCl → C=CCCS(C)(=O)=O + hydrogen chloride (Cl)                                              loss of hydrogen chloride                        67                          18                                 -3.1
CS(=O)(=O)CCCCCl + methane (C) → CCCCS(C)(=O)=O + chloromethane (CCl)                                    exchange of groups with methane                  23                          12                                 -2.1
CS(=O)(=O)CCCCO + chlorine (ClCl) → CS(=O)(=O)CCCC(O)Cl + hydrogen chloride (Cl)                         chlorination of a saturated carbon               -137                        -134                               23.5
CS(=O)(=O)CCCCO + chlorine (ClCl) → CS(=O)(=O)CCC(Cl)CO + hydrogen chloride (Cl)                         chlorination of a saturated carbon               -125                        -127                               22.3
CS(=O)(=O)CCCCO → CS(=O)(=O)CCCC=O + hydrogen ([H][H])                                                   loss of hydrogen from the alcohol                74                          34                                 -5.9
CS(=O)(=O)CCCCO + methane (C) → 1-propanol (CCCO) + CCS(C)(=O)=O                                         exchange of groups with methane                  21                          5                                  -0.9
CS(=O)(=O)CCCCO → C=CCCS(C)(=O)=O + water (O)                                                            loss of water                                    46                          -8                                 1.4
CS(=O)(=O)CCCCO + methane (C) → 1-butanol (CCCCO) + dimethyl sulfone (CS(C)(=O)=O)                       exchange of groups with methane                  24                          10                                 -1.8
CS(=O)(=O)CCCCc1ccccc1 + chlorine (ClCl) → CS(=O)(=O)C(Cl)CCCc1ccccc1 + hydrogen chloride (Cl)           chlorination of a saturated carbon               -115                        -111                               19.5
CS(=O)(=O)CCCCc1ccccc1 + nitric acid (O[N+](=O)[O-]) → CS(=O)(=O)CCCCc1ccccc1[N+](=O)[O-] + water (O)    nitration of the aromatic ring with nitric acid  -119                        -111                               19.4
CS(=O)(=O)CCCCc1ccccc1 + methane (C) → CCCS(C)(=O)=O + ethylbenzene (CCc1ccccc1)                         exchange of groups with methane                  15                          -1                                 0.1
CS(=O)(=O)CCCCc1ccccc1 + methane (C) → CCCc1ccccc1 + CCS(C)(=O)=O                                        exchange of groups with methane                  14                          -2                                 0.3
CS(=O)(=O)CCCCc1ccccc1 + nitric acid (O[N+](=O)[O-]) → CS(=O)(=O)CCCCc1ccc([N+](=O)[O-])cc1 + water (O)  nitration of the aromatic ring with nitric acid  -130                        -123                               21.6
CS(=O)(=O)CCCCc1ccccc1 + chlorine (ClCl) → CS(=O)(=O)CCCCc1ccc(Cl)cc1 + hydrogen chloride (Cl)           chlorination of the aromatic ring                -122                        -119                               20.9
CS(=O)(=O)CCCCc1ccccc1 + chlorine (ClCl) → CS(=O)(=O)CC(Cl)CCc1ccccc1 + hydrogen chloride (Cl)           chlorination of a saturated carbon               -124                        -121                               21.2
CS(=O)(=O)CCCCc1ccccc1 + chlorine (ClCl) → CS(=O)(=O)CCCCc1cccc(Cl)c1 + hydrogen chloride (Cl)           chlorination of the aromatic ring                -123                        -122                               21.3
CS(=O)(=O)CCCF + methane (C) → CCF + CCS(C)(=O)=O                                                        exchange of groups with methane                  8                           0                                  0.0
CS(=O)(=O)CCCF + chlorine (ClCl) → CS(=O)(=O)CCC(F)Cl + hydrogen chloride (Cl)                           chlorination of a saturated carbon               -130                        -126                               22.1
CS(=O)(=O)CCCF + chlorine (ClCl) → CS(=O)(=O)C(Cl)CCF + hydrogen chloride (Cl)                           chlorination of a saturated carbon               -112                        -108                               18.9
CS(=O)(=O)CCCF + methane (C) → CCCF + dimethyl sulfone (CS(C)(=O)=O)                                     exchange of groups with methane                  12                          6                                  -1.0